Bond strengths of C=C(COC=COC(F)(F)F)C(C)=O, calculated (gas phase, 298.15 K, machine-learned potential, ±2 kJ/mol)

{"bond": "C-F", "radicals_formed": "C=C(COC=CO[C](F)F)C(C)=O + fluorine atom ([F])", "bond_dissociation_enthalpy_kj_per_mol": 534.9}
{"bond": "C-H", "radicals_formed": "C=C(COC=[C]OC(F)(F)F)C(C)=O + hydrogen atom ([H])", "bond_dissociation_enthalpy_kj_per_mol": 470.1}
{"bond": "C-H", "radicals_formed": "[CH]=C(COC=COC(F)(F)F)C(C)=O + hydrogen atom ([H])", "bond_dissociation_enthalpy_kj_per_mol": 466.2}
{"bond": "C-H", "radicals_formed": "C=C(CO[C]=COC(F)(F)F)C(C)=O + hydrogen atom ([H])", "bond_dissociation_enthalpy_kj_per_mol": 460.5}
{"bond": "C-O", "radicals_formed": "[CH]=COCC(=C)C(C)=O + [O]C(F)(F)F", "bond_dissociation_enthalpy_kj_per_mol": 445.4}
{"bond": "C-O", "radicals_formed": "C=C(C[O])C(C)=O + [CH]=COC(F)(F)F", "bond_dissociation_enthalpy_kj_per_mol": 416.0}
{"bond": "C-C", "radicals_formed": "C=[C]C(C)=O + [CH2]OC=COC(F)(F)F", "bond_dissociation_enthalpy_kj_per_mol": 409.8}
{"bond": "C-H", "radicals_formed": "[CH2]C(=O)C(=C)COC=COC(F)(F)F + hydrogen atom ([H])", "bond_dissociation_enthalpy_kj_per_mol": 405.3}
{"bond": "C-C", "radicals_formed": "C=[C]COC=COC(F)(F)F + acetyl radical (C[C]=O)", "bond_dissociation_enthalpy_kj_per_mol": 400.8}
{"bond": "C-C", "radicals_formed": "C=C([C]=O)COC=COC(F)(F)F + methyl radical ([CH3])", "bond_dissociation_enthalpy_kj_per_mol": 357.5}
{"bond": "C-H", "radicals_formed": "C=C([CH]OC=COC(F)(F)F)C(C)=O + hydrogen atom ([H])", "bond_dissociation_enthalpy_kj_per_mol": 348.2}
{"bond": "C-O", "radicals_formed": "C=C(COC=C[O])C(C)=O + F[C](F)F", "bond_dissociation_enthalpy_kj_per_mol": 300.4}
{"bond": "C-O", "radicals_formed": "[CH2]C(=C)C(C)=O + [O]C=COC(F)(F)F", "bond_dissociation_enthalpy_kj_per_mol": 198.7}